# Geometry, computed (isolated molecules, Å, at the energy minimum)

30
C9H18O3
C 0.206 1.472 1.800
O -1.893 -0.922 -0.288
C 0.080 0.169 -0.961
C 0.499 -2.491 0.077
O 0.929 -0.297 3.331
H -0.645 0.970 -3.872
H 0.919 -1.170 -2.591
H -1.444 0.131 2.128
C -0.006 0.856 -3.000
C 1.359 0.670 2.392
H -1.720 1.326 0.869
H 2.029 1.344 2.925
H -0.182 2.140 2.571
H 1.360 -2.175 -0.513
C -0.684 -0.405 0.222
O 0.023 -1.435 0.897
H -1.610 1.377 -1.612
H 0.803 -3.290 0.747
C -0.522 1.412 -1.657
H 0.598 2.107 1.002
H -0.285 -2.852 -0.588
C 0.071 -0.537 -2.341
H -0.175 2.392 -1.336
H -0.854 -1.092 -2.479
H 1.937 0.191 1.597
H -2.446 -1.150 0.465
C -0.975 0.648 1.286
H 0.540 -1.004 2.805
H 1.104 0.372 -0.645
H 0.986 1.240 -3.232
SMILES: CO[C@@](O)(CCCO)C1CCC1

32
C11H20S
H -0.034 0.140 -3.099
H 0.486 -3.887 -0.463
H 0.465 -2.186 -2.289
H -1.451 -0.851 -1.466
H 0.018 1.676 2.493
H 1.437 -1.647 -0.931
C 0.113 0.464 -2.067
C 0.750 0.449 0.879
H 1.557 2.182 1.836
H -1.136 -3.275 -0.740
C -0.437 -0.608 -1.126
H 1.363 2.731 -0.853
H -2.110 -1.520 0.902
C 0.412 -1.874 -1.243
S -0.656 2.101 -1.986
H 0.763 -2.378 1.467
H -1.126 -0.963 2.245
C 0.310 2.996 -0.732
C -0.142 -2.999 -0.377
H 0.211 4.033 -1.053
H 0.005 3.833 1.215
H 1.189 0.594 -1.937
C 0.570 1.805 1.558
C -1.083 -1.290 1.203
H -1.226 2.700 0.728
H -1.314 0.641 0.338
H -0.675 -3.352 1.689
C -0.243 -2.558 1.079
C -0.149 2.870 0.724
H 1.486 0.556 0.081
C -0.558 -0.146 0.331
H 1.205 -0.237 1.596
SMILES: C1CC[C@@H]2CCCC[C@@H]2CSC1

32
C11H20S
H -0.587 -3.234 -0.421
H -2.521 1.848 0.377
C 0.971 -2.851 1.058
C 0.384 0.377 -0.764
C -1.825 -0.731 -0.038
H -1.727 -1.217 -1.011
C 1.293 1.570 -0.468
H 1.237 3.732 -0.493
H -0.586 0.535 1.150
H -0.765 -4.124 1.069
H -2.858 -0.387 0.037
H 0.371 2.963 -1.812
C -0.722 2.989 0.036
C 1.133 -0.953 -0.647
H 1.095 -3.067 2.121
C -0.884 0.473 0.099
S -1.734 -2.004 1.257
C -1.613 1.779 -0.226
H 2.068 -0.865 -1.204
H -1.927 1.769 -1.275
H 0.898 -0.770 1.499
H -1.249 3.910 -0.219
H 1.617 -3.549 0.517
C -0.472 -3.158 0.660
C 1.415 -1.416 0.790
H 1.608 1.529 0.580
H -0.501 3.036 1.106
H 0.060 0.470 -1.810
H 2.477 -1.327 1.019
H 2.199 1.497 -1.074
H 0.558 -1.718 -1.170
C 0.585 2.893 -0.741
SMILES: C1CC[C@@H]2CCCC[C@H]2CSC1

17
C5H8O3S
H 1.036 -2.755 0.174
H -1.141 1.891 1.394
C 0.953 1.703 -0.488
H -0.078 0.987 -2.243
C -0.469 1.075 1.128
C -0.002 1.075 -1.175
H 1.817 2.241 -0.843
H -1.983 0.561 -0.377
H -0.392 0.382 1.962
C -0.919 0.423 -0.183
S -0.770 -1.368 -0.173
H 1.528 -1.277 -0.702
H 1.238 -1.224 1.069
O -1.509 -1.848 0.960
O 0.832 1.640 0.867
C 0.945 -1.673 0.123
O -1.087 -1.834 -1.492
SMILES: CS(=O)(=O)[C@@H]1C=COC1

50
C16H28N4O2
H -2.753 0.202 -0.453
H 0.359 -4.382 -1.500
C -2.689 0.178 -1.536
H 0.917 3.312 4.488
C 0.426 1.366 4.969
C 1.276 -3.897 -1.132
C 0.336 2.234 2.839
H -4.528 1.182 -1.784
H -1.197 -2.662 -2.177
C 1.921 0.276 -0.642
H -1.915 -2.075 -0.698
N 1.308 -2.269 -2.864
H 1.919 1.915 -2.689
H 1.422 3.321 -1.730
C 0.114 -0.003 1.756
H 2.424 -0.032 0.270
H -0.102 -0.623 4.239
H 0.486 -0.061 -2.765
H 0.220 -2.153 0.222
H -0.752 1.124 0.342
C 0.240 -1.752 -0.787
C 0.487 -0.236 -0.694
C -1.480 -0.483 -2.128
C 1.330 2.241 -1.822
N 1.321 -2.480 -1.452
H 1.334 -4.027 -0.054
H 2.132 -4.391 -1.589
H -1.485 0.415 4.632
H -0.761 2.287 -1.266
H -1.522 1.181 2.469
H -0.481 2.183 -2.989
H 2.246 -2.456 -3.196
H -3.653 0.696 -3.338
H 1.465 1.016 4.912
N 0.223 2.619 4.242
H 0.154 1.479 6.017
H 2.475 -0.097 -1.508
H -0.042 3.017 2.183
H 0.697 -2.951 -3.315
C -0.481 0.396 4.214
C -0.503 0.938 2.772
C -0.163 0.303 -1.968
C -3.675 0.716 -2.256
C -1.162 -1.848 -1.452
O 1.897 1.701 -0.639
N -0.254 0.261 0.470
H -1.673 -0.620 -3.194
C -0.125 1.820 -2.022
H 1.369 2.008 2.542
O 0.897 -0.889 2.060
SMILES: C=C[C@@H]1C[C@@H](N(C)N)[C@@]2(NC(=O)[C@H]3CCNC3)COCC[C@H]12

20
C6H11NO2
H 0.743 -1.556 -2.616
H -3.246 -1.065 0.951
H 1.412 -0.002 -3.079
C -0.837 1.182 1.504
H 2.520 0.184 -0.811
C 1.678 -0.490 -0.992
O -1.756 -0.553 2.869
H -1.267 1.874 0.783
C 1.578 -0.878 -2.455
H 1.257 1.428 1.023
H 0.856 -0.165 1.606
H -0.668 1.706 2.442
H 2.492 -1.369 -2.782
H -2.499 0.085 -0.099
N -2.702 -0.229 0.835
O -0.554 0.334 -1.149
C 0.490 0.650 0.978
C 0.433 0.177 -0.459
H 1.867 -1.364 -0.362
C -1.798 0.050 1.812
SMILES: CCC(=O)CCC(N)=O